# Conformers (computed, gas phase, atoms numbered as in the SMILES, hydrogens last, ±0.4 kJ/mol)

## COC[C@H](C=O)C(C)(C)C

conformer	shape	relative energy (kJ/mol)
1	C1-O2-C3-C4 171°; O2-C3-C4-C5 -72°; C3-C4-C5-O6 -36°; C3-C4-C7-C8 -71°	0.00
2	C1-O2-C3-C4 -176°; O2-C3-C4-C5 67°; C3-C4-C5-O6 137°; C3-C4-C7-C8 -160°	3.47
3	C1-O2-C3-C4 -69°; O2-C3-C4-C5 -44°; C3-C4-C5-O6 134°; C3-C4-C7-C8 -170°	4.01
4	C1-O2-C3-C4 -179°; O2-C3-C4-C5 -147°; C3-C4-C5-O6 -10°; C3-C4-C7-C8 -167°	4.33
5	C1-O2-C3-C4 178°; O2-C3-C4-C5 -62°; C3-C4-C5-O6 -105°; C3-C4-C7-C8 53°	5.37

## C=CC[C@H](C=O)S(C)(=O)=O

conformer	shape	relative energy (kJ/mol)
1	C1-C2-C3-C4 115°; C2-C3-C4-C5 -64°; C3-C4-C5-O6 148°; C3-C4-S7-C8 -171°	0.00
2	C1-C2-C3-C4 -5°; C2-C3-C4-C5 -66°; C3-C4-C5-O6 150°; C3-C4-S7-C8 -171°	0.20
3	C1-C2-C3-C4 1°; C2-C3-C4-C5 -75°; C3-C4-C5-O6 -31°; C3-C4-S7-C8 59°	3.68
4	C1-C2-C3-C4 120°; C2-C3-C4-C5 64°; C3-C4-C5-O6 3°; C3-C4-S7-C8 76°	4.71
5	C1-C2-C3-C4 116°; C2-C3-C4-C5 -158°; C3-C4-C5-O6 148°; C3-C4-S7-C8 -170°	5.05